Calculated positions (Å), a relaxed molecule. Atoms in no particular order

17
C6H9ClO
H -2.19 -0.91 -1.93
H 2.75 0.90 0.80
C 0.06 0.32 0.37
C 2.46 -0.14 0.90
H -0.43 -1.37 -1.68
C -2.36 0.97 0.04
H 1.55 -0.32 -1.03
C -1.20 0.12 -0.39
H -3.23 0.76 -0.57
Cl 3.88 -1.13 0.47
H -2.11 2.03 -0.03
C 1.29 -0.49 0.01
H -2.60 0.78 1.09
O 0.11 1.13 1.28
H 1.06 -1.56 0.10
H 2.24 -0.33 1.95
C -1.27 -0.77 -1.38

SMILES: C=C(C)C(=O)CCCl